# Isomers, computed (isolated molecules, 298.15 K)

## C4H7BF2O2 (±0.8 kJ/mol)

| isomer | enthalpy above the lowest of these (kJ/mol) |
| --- | --- |
| C/C(=C/B(O)O)C(F)F | 0 |
| C/C(=C\B(O)O)C(F)F | 0 |

## C17H18ClNO2 (±1.3 kJ/mol)

| isomer | enthalpy above the lowest of these (kJ/mol) |
| --- | --- |
| CN(CCO)c1ccc(O)c(/C=C/c2cccc(Cl)c2)c1 | 0 |
| CN(CCO)c1ccc(O)c(/C=C\c2cccc(Cl)c2)c1 | 4 |

## C13H17N5O3S (±1.3 kJ/mol)

| isomer | enthalpy above the lowest of these (kJ/mol) |
| --- | --- |
| CS[C@]1(Oc2nn[nH]n2)CC[C@@H](OC(=O)c2ccc[nH]2)CC1 | 0 |
| CS[C@]1(Oc2nn[nH]n2)CC[C@H](OC(=O)c2ccc[nH]2)CC1 | 2 |

## C13H24N2O2S (±1.2 kJ/mol)

| isomer | enthalpy above the lowest of these (kJ/mol) |
| --- | --- |
| CO/N=C(\C(C)C)[C@@]12CCSCC[C@H]1COCN2 | 0 |
| CO/N=C(\C(C)C)[C@@]12CCSCC[C@@H]1COCN2 | 6 |
| CO/N=C(/C(C)C)[C@@]12CCSCC[C@@H]1COCN2 | 21 |
| CO/N=C(/C(C)C)[C@@]12CCSCC[C@H]1COCN2 | 33 |

## C16H27N3 (±1.2 kJ/mol)

| isomer | enthalpy above the lowest of these (kJ/mol) |
| --- | --- |
| CC(C)(C)[C@@H]1C[C@H](Cc2ccccn2)CC[C@@H]1NN | 0 |
| CC(C)(C)[C@@H]1C[C@H](Cc2ccccn2)CC[C@H]1NN | 4 |
| CC(C)(C)[C@@H]1C[C@@H](Cc2ccccn2)CC[C@@H]1NN | 5 |
| CC(C)(C)[C@@H]1C[C@@H](Cc2ccccn2)CC[C@H]1NN | 8 |

## C14H28N4OS3 (±1.3 kJ/mol)

| isomer | enthalpy above the lowest of these (kJ/mol) |
| --- | --- |
| NC[C@@H]1CNCCCC[C@@H]1SC(=O)N[C@H]1SCCC[C@H](N)S1 | 0 |
| NC[C@@H]1CNCCCC[C@@H]1SC(=O)N[C@@H]1SCCC[C@H](N)S1 | 2 |
| NC[C@@H]1CNCCCC[C@@H]1SC(=O)N[C@H]1SCCC[C@@H](N)S1 | 6 |
| NC[C@@H]1CNCCCC[C@H]1SC(=O)N[C@@H]1SCCC[C@@H](N)S1 | 8 |

## C12H11NO2 (±1 kJ/mol)

| isomer | enthalpy above the lowest of these (kJ/mol) |
| --- | --- |
| N#Cc1ccc(CO/C=C/[C@@H]2CO2)cc1 | 0 |
| N#Cc1ccc(CO/C=C\[C@@H]2CO2)cc1 | 1 |

## C10H14O (±2 kJ/mol)

| isomer | enthalpy above the lowest of these (kJ/mol) |
| --- | --- |
| C=C[C@@H]1CC[C@@H](C(=C)C)C1=O | 0 |
| C=C[C@@H]1CCC(=O)[C@H](C=C)C1 | 1 |
| CC#CC[C@@H](C=O)C1CCC1 | 151 |